Computed bond dissociation enthalpies (gas phase, 298.15 K, ±0.5 kcal/mol)

CN=CCN(C)C

| bond | radicals formed | bond dissociation enthalpy (kcal/mol) |
| --- | --- | --- |
| C-N | [CH3] + CN(C)CC=[N] | 73.9 |
| C-C | [CH]=NC + [CH2]N(C)C | 81.3 |
| C-N | [CH2]C=NC + C[N]C | 68.0 |
| C-N | C[N]CC=NC + [CH3] | 78.9 |
| C-H | [CH2]N=CCN(C)C + [H] | 88.9 |
| C-H | CN=[C]CN(C)C + [H] | 96.5 |
| C-H | CN=C[CH]N(C)C + [H] | 79.0 |
| C-H | [CH2]N(C)CC=NC + [H] | 92.8 |

CN=CCNC(C)=O

| bond | radicals formed | bond dissociation enthalpy (kcal/mol) |
| --- | --- | --- |
| C-N | [CH3] + CC(=O)NCC=[N] | 77.2 |
| C-C | [CH]=NC + [CH2]NC(C)=O | 85.5 |
| C-N | [CH2]C=NC + CC([NH])=O | 86.3 |
| C-N | CN=CC[NH] + C[C]=O | 97.9 |
| C-C | CN=CCN[C]=O + [CH3] | 88.8 |
| C-H | [CH2]N=CCNC(C)=O + [H] | 89.8 |
| C-H | CN=[C]CNC(C)=O + [H] | 99.0 |
| C-H | CN=C[CH]NC(C)=O + [H] | 79.7 |
| N-H | CN=CC[N]C(C)=O + [H] | 111.1 |
| C-H | [CH2]C(=O)NCC=NC + [H] | 98.5 |

CN=CCOC(C)=O

| bond | radicals formed | bond dissociation enthalpy (kcal/mol) |
| --- | --- | --- |
| C-N | [CH3] + CC(=O)OCC=[N] | 75.2 |
| C-C | [CH]=NC + [CH2]OC(C)=O | 87.8 |
| C-O | [CH2]C=NC + CC([O])=O | 75.9 |
| C-O | CN=CC[O] + C[C]=O | 99.6 |
| C-C | CN=CCO[C]=O + [CH3] | 94.8 |
| C-H | [CH2]N=CCOC(C)=O + [H] | 88.8 |
| C-H | CN=[C]COC(C)=O + [H] | 96.9 |
| C-H | CN=C[CH]OC(C)=O + [H] | 88.5 |
| C-H | [CH2]C(=O)OCC=NC + [H] | 98.5 |